Conformers (calculated, gas phase, atoms numbered as in the SMILES, hydrogens last, ±0.1 kcal/mol)

**CS(=O)(=O)[C@@H]1C[C@H](/C=N/O)CN[C@@H]1Oc1ccccc1**

conformer,shape,ΔE (kcal/mol)
1,C1-S2-C5-C6 47°; C6-C7-C8-N9 -4°; C8-N9-O10-H29 -179°; N12-C13-O14-C15 80°; C13-O14-C15-C16 69°; S2 on C5 equatorial; C8 on C7 equatorial; O14 on C13 axial,0.00
2,C1-S2-C5-C6 48°; C6-C7-C8-N9 121°; C8-N9-O10-H29 180°; N12-C13-O14-C15 81°; C13-O14-C15-C16 -112°; S2 on C5 equatorial; C8 on C7 equatorial; O14 on C13 axial,0.24
3,C1-S2-C5-C6 51°; C6-C7-C8-N9 -5°; C8-N9-O10-H29 -179°; N12-C13-O14-C15 67°; C13-O14-C15-C16 -165°; S2 on C5 equatorial; C8 on C7 equatorial; O14 on C13 axial,0.48
4,C1-S2-C5-C6 52°; C6-C7-C8-N9 120°; C8-N9-O10-H29 180°; N12-C13-O14-C15 63°; C13-O14-C15-C16 45°; S2 on C5 equatorial; C8 on C7 equatorial; O14 on C13 axial,0.80
5,C1-S2-C5-C6 56°; C6-C7-C8-N9 -6°; C8-N9-O10-H29 -179°; N12-C13-O14-C15 74°; C13-O14-C15-C16 177°; S2 on C5 equatorial; C8 on C7 equatorial; O14 on C13 axial,3.19

**CS(=O)(=O)[C@@H]1C[C@H](/C=N/O)CN[C@H]1Oc1ccccc1**

conformer,shape,ΔE (kcal/mol)
1,C1-S2-C5-C6 -168°; C6-C7-C8-N9 123°; C8-N9-O10-H29 179°; N12-C13-O14-C15 -78°; C13-O14-C15-C16 -172°; S2 on C5 equatorial; C8 on C7 equatorial; O14 on C13 equatorial,0.00
2,C1-S2-C5-C6 -161°; C6-C7-C8-N9 125°; C8-N9-O10-H29 179°; N12-C13-O14-C15 -80°; C13-O14-C15-C16 120°; S2 on C5 equatorial; C8 on C7 equatorial; O14 on C13 equatorial,0.27
3,C1-S2-C5-C6 -159°; C6-C7-C8-N9 -123°; C8-N9-O10-H29 -179°; N12-C13-O14-C15 -84°; C13-O14-C15-C16 -68°; S2 on C5 equatorial; C8 on C7 equatorial; O14 on C13 equatorial,0.31
4,C1-S2-C5-C6 -158°; C6-C7-C8-N9 -4°; C8-N9-O10-H29 -180°; N12-C13-O14-C15 -84°; C13-O14-C15-C16 116°; S2 on C5 equatorial; C8 on C7 equatorial; O14 on C13 equatorial,0.59
5,C1-S2-C5-C6 -170°; C6-C7-C8-N9 -123°; C8-N9-O10-H29 -179°; N12-C13-O14-C15 64°; C13-O14-C15-C16 167°; S2 on C5 equatorial; C8 on C7 equatorial; O14 on C13 equatorial,2.57

**CC(=O)O[C@@H]1CCC[C@@H](C(F)(F)F)N1**

conformer,shape,ΔE (kcal/mol)
1,C1-C2-O4-C5 -179°; C2-O4-C5-C6 -168°; C8-C9-C10-F11 56°; O4 on C5 axial; C10 on C9 equatorial,0.00
2,C1-C2-O4-C5 -178°; C2-O4-C5-C6 -82°; C8-C9-C10-F11 -65°; O4 on C5 axial; C10 on C9 equatorial,1.41
3,C1-C2-O4-C5 -179°; C2-O4-C5-C6 -84°; C8-C9-C10-F11 -173°; O4 on C5 axial; C10 on C9 equatorial,5.57
4,C1-C2-O4-C5 179°; C2-O4-C5-C6 -85°; C8-C9-C10-F11 -52°; O4 on C5 axial; C10 on C9 equatorial,5.75
5,C1-C2-O4-C5 177°; C2-O4-C5-C6 70°; C8-C9-C10-F11 175°; O4 on C5 axial; C10 on C9 equatorial,7.01

**OC[C@@H]1CCC[C@@H]1c1ccccc1**

conformer,shape,ΔE (kcal/mol)
1,H14-O1-C2-C3 -66°; O1-C2-C3-C4 -165°; C6-C7-C8-C9 147°,0.00
2,H14-O1-C2-C3 -73°; O1-C2-C3-C4 -175°; C6-C7-C8-C9 127°,0.13
3,H14-O1-C2-C3 -178°; O1-C2-C3-C4 -176°; C6-C7-C8-C9 -29°,0.33
4,H14-O1-C2-C3 68°; O1-C2-C3-C4 46°; C6-C7-C8-C9 -40°,1.17
5,H14-O1-C2-C3 176°; O1-C2-C3-C4 -65°; C6-C7-C8-C9 149°,1.21